A distorted molecule: calculated positions (Å), relaxed positions (Å), forces (eV/Å, ±0.009) and work on the way back, half of force times distance (eV); atoms in the order of the SMILES, hydrogens last

O=C1N[C@@H](C(F)(F)F)[C@H]1Cl:

atom,x (Å),y (Å),z (Å),x0 (Å),y0 (Å),z0 (Å),Fx (eV/Å),Fy (eV/Å),Fz (eV/Å),work (eV)
O1,-0.160,1.352,2.509,-0.145,1.342,2.526,-0.575,1.755,2.458,0.008
C2,-0.076,0.635,1.605,-0.044,0.622,1.580,0.933,-2.496,-3.504,0.075
N3,-0.911,-0.216,0.886,-0.916,-0.209,0.919,-1.531,0.538,1.544,0.031
C4,-0.002,-0.602,-0.135,0.003,-0.611,-0.128,0.318,-0.277,-0.323,0.001
C5,-0.416,-0.145,-1.529,-0.415,-0.147,-1.508,-0.432,0.337,1.364,0.014
F6,-1.527,-0.835,-1.867,-1.513,-0.822,-1.883,0.301,0.412,-0.220,0.007
F7,0.538,-0.419,-2.387,0.539,-0.399,-2.402,0.108,0.171,-0.646,0.007
F8,-0.716,1.172,-1.540,-0.713,1.146,-1.555,0.160,-0.973,-0.432,0.016
C9,1.070,0.172,0.643,1.098,0.193,0.629,0.126,1.887,-0.732,0.027
Cl10,1.990,1.482,-0.168,1.988,1.463,-0.183,-0.327,-0.497,0.283,0.003
H11,-1.882,-0.447,1.070,-1.884,-0.433,1.077,0.240,-0.077,-0.280,-0.002
H12,0.219,-1.670,-0.185,0.194,-1.682,-0.191,-0.141,0.014,-0.129,0.002
H13,1.781,-0.455,1.095,1.810,-0.463,1.121,0.819,-0.794,0.618,0.023

Sum of the work: 0.211 eV. Energy above the relaxed shape: 0.207 eV